Calculated geometry (isolated molecules, Å, at the energy minimum)

**CC(=O)N[C@@H]1CCC(=O)[C@@H](CO)C1, C9H15NO3**

28
CC(=O)N[C@@H]1CCC(=O)[C@@H](CO)C1 C9H15NO3
H -1.7818 0.5066 1.8918
H 0.5257 -3.3762 -1.0256
H -0.9637 -0.1453 -0.3704
H -1.0980 3.7706 -2.3927
H 1.5374 0.1104 -0.7868
N -0.3597 1.7633 -0.0336
C -0.2967 0.3619 0.3286
C 0.2910 -2.3165 -0.9474
H 0.6372 3.8268 -2.1208
C -0.3169 3.5737 -1.6632
H 2.0931 -2.1220 0.2150
H 1.7460 0.2063 0.9587
H -1.6306 -1.8562 1.4084
C 0.4558 -2.1491 1.5551
C 1.1115 -0.1985 0.1653
H -0.9891 -1.6599 3.0324
H -0.3315 2.4768 0.6720
C -0.8098 -1.4209 1.9867
O 0.9207 -3.0425 2.2288
H -0.7867 -2.2370 -0.7730
H -0.4709 4.1987 -0.7865
C -0.3151 2.1031 -1.3448
C 1.0803 -1.7222 0.2405
H 0.2789 -0.8369 -2.2293
C -0.7844 0.0921 1.7398
O -0.2716 1.2505 -2.2241
O 0.6408 -1.7321 -2.1798
H -0.1118 0.5745 2.4549

Rotational constants (GHz): 1.380, 0.526, 0.417

**CC(=O)N[C@@H]1CCC(=O)[C@H](CO)C1, C9H15NO3**

28
CC(=O)N[C@@H]1CCC(=O)[C@H](CO)C1 C9H15NO3
H -0.0922 -4.5252 -2.1265
H -1.8961 -0.2530 0.3770
C 0.4167 2.2896 0.5420
C -0.8961 0.1609 0.5180
H -2.8303 1.7717 1.5904
H 2.3477 2.2190 -0.3431
C 0.4977 -4.0566 -1.3430
H 1.5226 -4.4070 -1.4431
H 2.0823 -0.1632 -1.1907
H -0.1450 -2.2739 0.3711
C 0.0412 -0.3689 -0.5561
N 0.0765 -1.8172 -0.4950
H 1.8497 -0.0666 0.5563
C 1.4354 0.2336 -0.4103
H 0.1105 -4.3548 -0.3710
H -0.3419 -0.1057 -1.5455
C 0.4786 -2.5635 -1.5570
H -1.4228 2.0006 -0.4483
C -1.8425 2.2288 1.6398
H -0.5145 2.4368 3.0007
O 0.8018 -2.0549 -2.6171
H 1.0033 2.0484 -1.4830
C -0.9798 1.6917 0.5068
C 1.3733 1.7607 -0.4947
O -1.3138 1.9086 2.9120
O 0.7450 3.1094 1.3768
H -1.9616 3.3089 1.5301
H -0.5457 -0.1582 1.5038

Rotational constants (GHz): 1.694, 0.400, 0.351

**C=C[C@@H](F)S/C=C/c1ccc(Cl)cc1, C11H10ClFS**

24
C=C[C@@H](F)S/C=C/c1ccc(Cl)cc1 C11H10ClFS
H -0.6520 2.5683 -0.6556
C -0.6334 3.4986 2.5861
H -0.8057 -1.4160 1.5397
C -0.5805 2.4808 0.4206
C -0.4869 -1.2078 0.5256
C -0.3658 1.2235 0.9923
H -0.3149 2.1969 4.2573
H -0.0485 0.1891 2.8539
H -0.0389 0.2472 -0.9220
H 1.9316 -3.9092 -1.8848
Cl -0.8036 4.9065 3.5782
C -0.2615 1.1398 2.3850
C 1.2287 -3.3373 -2.4763
C 0.8942 -3.7097 -3.7083
C -0.7196 3.6173 1.2065
F -0.0672 -1.3689 -2.6939
C 0.6659 -2.1308 -1.8006
H 1.3269 -4.5937 -4.1510
S -0.3518 -2.6711 -0.4204
H -0.8937 4.5841 0.7584
H 0.1908 -3.1368 -4.2933
H 1.4503 -1.4866 -1.3990
C -0.3995 2.2658 3.1830
C -0.2653 0.0502 0.1186

Rotational constants (GHz): 2.164, 0.165, 0.156